## Calculated conformers of C=Cc1cc(OC)[nH]n1 (gas phase, atoms numbered as in the SMILES, hydrogens last, ±0.4 kJ/mol)

conformer: shape | energy above the lowest (kJ/mol)
1: C1-C2-C3-C4 0°; C4-C5-O6-C7 0° | 0.00
2: C1-C2-C3-C4 -180°; C4-C5-O6-C7 1° | 5.27
3: C1-C2-C3-C4 0°; C4-C5-O6-C7 -180° | 13.39
4: C1-C2-C3-C4 180°; C4-C5-O6-C7 179° | 18.12

17
C=Cc1cc(OC)[nH]n1 conformer 1, 0.00 kJ/mol
C -0.8737 -2.8107 1.1025
C -1.2803 -1.6008 1.4953
C -0.8193 -0.3453 0.9231
C 0.1157 -0.1273 -0.1247
C 0.1608 1.2408 -0.2423
O 0.8377 2.0840 -1.0330
C 1.7033 1.4310 -1.9519
N -0.6862 1.7566 0.6716
N -1.3008 0.7978 1.4021
H -0.1510 -2.9359 0.3078
H -1.2567 -3.7050 1.5695
H -2.0045 -1.4970 2.2928
H 0.6602 -0.8556 -0.6955
H 2.4496 0.8422 -1.4188
H 1.1326 0.7841 -2.6182
H 2.1878 2.2150 -2.5222
H -0.8752 2.7259 0.8418

17
C=Cc1cc(OC)[nH]n1 conformer 2, 5.27 kJ/mol
C 0.3446 -1.9336 2.9340
C 0.2392 -1.7829 1.6117
C 0.1064 -0.4976 0.9313
C -0.0088 -0.2996 -0.4696
C -0.1076 1.0664 -0.6030
O -0.2389 1.8951 -1.6485
C -0.3064 1.2246 -2.8998
N -0.0513 1.5942 0.6348
N 0.0802 0.6525 1.5974
H 0.3361 -1.0764 3.5917
H 0.4422 -2.9153 3.3723
H 0.2503 -2.6535 0.9677
H -0.0152 -1.0454 -1.2428
H 0.6086 0.6596 -3.0791
H -1.1629 0.5508 -2.9247
H -0.4189 1.9962 -3.6525
H -0.0976 2.5651 0.8790

17
C=Cc1cc(OC)[nH]n1 conformer 3, 13.39 kJ/mol
C -0.5292 1.9718 -2.8508
C -1.0927 0.9156 -2.2592
C -0.6132 0.3053 -1.0275
C 0.4932 0.6674 -0.2220
C 0.4719 -0.2423 0.8046
O 1.3129 -0.3380 1.8470
C 1.0501 -1.3938 2.7567
N -0.5821 -1.0670 0.5918
N -1.2649 -0.7464 -0.5346
H -0.9343 2.3788 -3.7648
H 0.3464 2.4528 -2.4370
H -1.9691 0.4481 -2.6890
H 1.2015 1.4627 -0.3581
H 1.1248 -2.3637 2.2616
H 0.0647 -1.2811 3.2125
H 1.8097 -1.3255 3.5264
H -0.8896 -1.8447 1.1423

17
C=Cc1cc(OC)[nH]n1 conformer 4, 18.12 kJ/mol
C -2.9228 -1.5618 -1.3600
C -1.7696 -0.9864 -1.7083
C -0.7946 -0.4451 -0.7649
C 0.4354 0.1703 -1.0932
C 0.9815 0.5040 0.1225
O 2.1521 1.1134 0.3715
C 2.4463 1.3403 1.7398
N 0.1087 0.1000 1.0741
N -0.9944 -0.4887 0.5507
H -3.2030 -1.6592 -0.3211
H -3.5993 -1.9391 -2.1118
H -1.5063 -0.8970 -2.7547
H 0.8605 0.3469 -2.0635
H 2.5146 0.3980 2.2866
H 1.6941 1.9848 2.1986
H 3.4078 1.8393 1.7647
H 0.1889 0.1802 2.0691